## Reaction energies, computed (gas phase, 298.15 K, ±2 to 5 kJ/mol)

| reaction | type | heat of reaction (kJ/mol) |
| --- | --- | --- |
| NCC1c2[nH]ccc2CCOC1COc1ccc(O)nc1 + nitric acid (O[N+](=O)[O-]) ⇌ NCC1c2[nH]c([N+](=O)[O-])cc2CCOC1COc1ccc(O)nc1 + water (O) | nitration of the aromatic ring with nitric acid | -127 |
| NCC1c2[nH]ccc2CCOC1COc1ccc(O)nc1 + chlorine (ClCl) ⇌ NCC1c2[nH]ccc2CCOC1C(Cl)Oc1ccc(O)nc1 + hydrogen chloride (Cl) | chlorination of a saturated carbon | -132 |
| NCC1c2[nH]ccc2CCOC1COc1ccc(O)nc1 + methane (C) ⇌ CC1c2[nH]ccc2CCOC1COc1ccc(O)nc1 + methylamine (CN) | exchange of groups with methane | 25 |
| NCC1c2[nH]ccc2CCOC1COc1ccc(O)nc1 + chlorine (ClCl) ⇌ NCC1c2[nH]c(Cl)cc2CCOC1COc1ccc(O)nc1 + hydrogen chloride (Cl) | chlorination of the aromatic ring | -107 |
| NCC=Cc1ncns1 + bromine (BrBr) ⇌ NCC(Br)C(Br)c1ncns1 | addition of bromine to the C=C bond | -102 |
| NCC=Cc1ncns1 + hydrogen bromide (Br) ⇌ NCC(Br)Cc1ncns1 | addition of hydrogen bromide to the C=C bond | -70 |
| NCC=Cc1ncns1 + nitric acid (O[N+](=O)[O-]) ⇌ NCC=Cc1nc([N+](=O)[O-])ns1 + water (O) | nitration of the aromatic ring with nitric acid | -92 |
| NCC=Cc1ncns1 + hydrogen chloride (Cl) ⇌ NCC(Cl)Cc1ncns1 | addition of hydrogen chloride to the C=C bond | -62 |
| NCCC(F)OC1CCCCC1 + methane (C) ⇌ CCC(F)OC1CCCCC1 + methylamine (CN) | exchange of groups with methane | 19 |
| NCCC(F)OC1CCCCC1 + chlorine (ClCl) ⇌ NCCC(F)(Cl)OC1CCCCC1 + hydrogen chloride (Cl) | chlorination of a saturated carbon | -137 |
| NCCC(F)OC1CCCCC1 + methane (C) ⇌ CCCN + FCOC1CCCCC1 | exchange of groups with methane | 40 |
| NCCC(F)OC1CCCCC1 + chlorine (ClCl) ⇌ NCC(Cl)C(F)OC1CCCCC1 + hydrogen chloride (Cl) | chlorination of a saturated carbon | -121 |
| NCCC(O)(CCO)n1c(F)nnc1[N+](=O)[O-] + methane (C) ⇌ CC(O)(CCN)n1c(F)nnc1[N+](=O)[O-] + ethanol (CCO) | exchange of groups with methane | 5 |
| NCCC(O)(CCO)n1c(F)nnc1[N+](=O)[O-] + 3 hydrogen ([H][H]) ⇌ NCCC(O)(CCO)n1c(N)nnc1F + 2 water (O) | reduction of the nitro group with hydrogen | -512 |
| NCCC(O)(CCO)n1c(F)nnc1[N+](=O)[O-] + chlorine (ClCl) ⇌ NCCC(O)(C(Cl)CO)n1c(F)nnc1[N+](=O)[O-] + hydrogen chloride (Cl) | chlorination of a saturated carbon | -110 |
| NCCC(O)(CCO)n1c(F)nnc1[N+](=O)[O-] ⇌ NCCC(O)(CC=O)n1c(F)nnc1[N+](=O)[O-] + hydrogen ([H][H]) | loss of hydrogen from the alcohol | 80 |
| NCCC1CCCC1 + chlorine (ClCl) ⇌ NC(Cl)CC1CCCC1 + hydrogen chloride (Cl) | chlorination of a saturated carbon | -156 |
| NCCC1CCCC1 + methane (C) ⇌ ethylcyclopentane (CCC1CCCC1) + methylamine (CN) | exchange of groups with methane | 18 |
| NCCC1CCCC1 + methane (C) ⇌ methylcyclopentane (CC1CCCC1) + ethylamine (CCN) | exchange of groups with methane | 10 |
| NCCC1CCCC1 + chlorine (ClCl) ⇌ NCCC1(Cl)CCCC1 + hydrogen chloride (Cl) | chlorination of a saturated carbon | -144 |
| NCCC1Cc2cccc(C(N)=O)c2SC1S + chlorine (ClCl) ⇌ NCCC1C(S)Sc2c(C(N)=O)cccc2C1Cl + hydrogen chloride (Cl) | chlorination of a saturated carbon | -126 |
| NCCC1Cc2cccc(C(N)=O)c2SC1S + chlorine (ClCl) ⇌ NCCC1Cc2c(Cl)ccc(C(N)=O)c2SC1S + hydrogen chloride (Cl) | chlorination of the aromatic ring | -120 |
| NCCC1Cc2cccc(C(N)=O)c2SC1S + nitric acid (O[N+](=O)[O-]) ⇌ NCCC1Cc2ccc([N+](=O)[O-])c(C(N)=O)c2SC1S + water (O) | nitration of the aromatic ring with nitric acid | -109 |
| NCCC1Cc2cccc(C(N)=O)c2SC1S + methane (C) ⇌ CC1Cc2cccc(C(N)=O)c2SC1S + ethylamine (CCN) | exchange of groups with methane | 14 |
| NCCCS(=O)(=O)c1ncc2ccccc2n1 + chlorine (ClCl) ⇌ NCCCS(=O)(=O)c1ncc2cc(Cl)ccc2n1 + hydrogen chloride (Cl) | chlorination of the aromatic ring | -117 |
| NCCCS(=O)(=O)c1ncc2ccccc2n1 + methane (C) ⇌ CCCN + CS(=O)(=O)c1ncc2ccccc2n1 | exchange of groups with methane | 18 |
| NCCCS(=O)(=O)c1ncc2ccccc2n1 + methane (C) ⇌ CCCS(=O)(=O)c1ncc2ccccc2n1 + methylamine (CN) | exchange of groups with methane | 22 |
| NCCCS(=O)(=O)c1ncc2ccccc2n1 + chlorine (ClCl) ⇌ NCCCS(=O)(=O)c1nc(Cl)c2ccccc2n1 + hydrogen chloride (Cl) | chlorination of the aromatic ring | -126 |